Geometry and vibrations (computed, gas phase, Å, at the energy minimum)

c1nonc1S[C@H]1CCS[C@@H]2CC[C@@H]3NCNC[C@]231, C12H18N4OS2

37
C12H18N4OS2
C -0.4939 -0.8019 3.1458
C -3.6267 1.1504 -2.2957
C 0.7917 -0.6138 -1.1253
N -3.6051 2.3967 -2.6572
N 0.8396 0.5755 -1.9616
H -0.1027 0.8691 -2.1809
C -1.0429 -0.1185 0.7361
C 2.2397 -2.0378 0.2875
C 0.9006 -1.7286 0.9630
H 2.3402 0.5126 0.8951
C 1.5399 1.6892 -1.3330
H 1.0208 1.0582 1.9001
H 0.0373 -1.2742 -1.5529
H -4.3268 0.4536 -2.7208
C 0.4405 -0.3934 0.3733
H 1.3755 2.5759 -1.9409
O -2.6155 2.9850 -1.9286
H 2.6095 1.4725 -1.3392
H 2.9595 -0.6709 -1.2528
S 1.0180 -1.7424 2.7683
C -2.6200 0.9357 -1.3053
N 1.1669 1.9834 0.0395
H 0.2170 2.3369 0.0539
H 2.1755 -2.0849 -1.9120
H 2.4095 -3.1108 0.2260
H -1.1860 0.9524 0.8814
C -1.5013 -0.8554 2.0078
C 1.2866 0.7991 0.8764
H -2.4414 -0.4099 2.3356
H -0.9258 -1.2513 4.0376
N -2.0061 2.0692 -1.0918
H -0.2365 0.2305 3.3829
H 0.1790 -2.4933 0.6601
H -1.7143 -1.9018 1.7755
C 2.1370 -1.3659 -1.0966
S -2.2970 -0.5766 -0.5214
H 3.0576 -1.6147 0.8700

Harmonic vibrations (cm^-1): 26, 40, 71, 105, 115, 132, 172, 180, 196, 235, 256, 260, 266, 326, 344, 354, 399, 411, 436, 470, 514, 519, 538, 590, 601, 611, 644, 679, 692, 703, 775, 788, 811, 823, 856, 871, 878, 888, 895, 901, 942, 950, 969, 999, 1001, 1012, 1028, 1037, 1045, 1054, 1068, 1088, 1101, 1132, 1148, 1161, 1168, 1172, 1193, 1225, 1236, 1254, 1261, 1271, 1286, 1301, 1312, 1324, 1343, 1343, 1351, 1355, 1365, 1376, 1381, 1393, 1417, 1434, 1478, 1490, 1490, 1496, 1499, 1502, 1518, 1523, 1569, 3012, 3035, 3049, 3051, 3053, 3063, 3065, 3073, 3079, 3092, 3105, 3106, 3112, 3120, 3127, 3275, 3511, 3543
Zero-point energy: 192.9 kcal/mol
Entropy at 298.15 K (vibrations below 60 cm^-1 counted as 60): 536.2 J/(mol K)
Rotational constants (GHz): 0.565, 0.251, 0.213

c1nsc(CCCc2ncns2)n1, C7H8N4S2

21
C7H8N4S2
N -1.8394 -3.2672 0.6525
C 2.2302 2.2635 1.8826
C -1.9872 -3.0378 -0.6325
H -0.1293 1.8740 -1.3930
H -2.2677 0.9636 -0.6107
N 1.7712 2.0816 0.6118
H -1.0956 0.9358 0.6967
S -1.4983 -1.8186 1.3582
N 2.4355 1.2276 2.6639
C -1.3391 0.5013 -0.2743
H 2.4267 3.2597 2.2483
C -0.2311 0.7949 -1.2859
S 2.0386 -0.1121 1.7919
H -0.5163 0.3809 -2.2520
C 1.1201 0.2082 -0.8774
N -1.8488 -1.7730 -1.1220
H 1.8552 0.4189 -1.6548
H 1.0530 -0.8769 -0.7829
C -1.5778 -0.9664 -0.1235
C 1.6184 0.7954 0.4034
H -2.2182 -3.8535 -1.3005

Harmonic vibrations (cm^-1): 17, 24, 38, 76, 110, 220, 222, 309, 317, 354, 436, 542, 550, 592, 612, 644, 649, 708, 755, 783, 787, 808, 883, 889, 892, 930, 930, 996, 1019, 1064, 1124, 1146, 1206, 1206, 1230, 1249, 1299, 1300, 1302, 1362, 1382, 1388, 1426, 1429, 1482, 1488, 1492, 1534, 1536, 3051, 3052, 3067, 3096, 3100, 3124, 3229, 3230
Zero-point energy: 96.8 kcal/mol
Entropy at 298.15 K (vibrations below 60 cm^-1 counted as 60): 447.9 J/(mol K)
Rotational constants (GHz): 1.311, 0.402, 0.344